Conformers, computed (isolated molecules, atoms numbered as in the SMILES, hydrogens last, machine-learned potential, ±0.4 kJ/mol)

O=C(O)[C@]1(C(=O)Nc2nnno2)CC[C@H](/C=N/O)S1:

conformer: shape, relative energy (kJ/mol)
1: O1-C2-O3-H20 -1°; O1-C2-C4-C5 127°; C2-C4-C5-O6 -44°; C4-C5-N7-C8 175°; C5-N7-C8-N9 177°, 0.00
2: O1-C2-O3-H20 -2°; O1-C2-C4-C5 -36°; C2-C4-C5-O6 -143°; C4-C5-N7-C8 174°; C5-N7-C8-N9 -6°; hydrogen bond N7-H···O1 1.87 Å, 8.92
3: O1-C2-O3-H20 0°; O1-C2-C4-C5 118°; C2-C4-C5-O6 -131°; C4-C5-N7-C8 175°; C5-N7-C8-N9 177°, 9.36
4: O1-C2-O3-H20 3°; O1-C2-C4-C5 -171°; C2-C4-C5-O6 -118°; C4-C5-N7-C8 -6°; C5-N7-C8-N9 -2°, 10.81

O=C(O)[C@]1(C(=O)Nc2nnno2)CC[C@H](/C=N\O)S1:

1: O1-C2-O3-H20 -1°; O1-C2-C4-C5 127°; C2-C4-C5-O6 -43°; C4-C5-N7-C8 176°; C5-N7-C8-N9 178°, 0.00
2: O1-C2-O3-H20 -2°; O1-C2-C4-C5 -29°; C2-C4-C5-O6 -145°; C4-C5-N7-C8 174°; C5-N7-C8-N9 169°; hydrogen bond N7-H···O1 1.89 Å, 1.41
3: O1-C2-O3-H20 -3°; O1-C2-C4-C5 18°; C2-C4-C5-O6 -119°; C4-C5-N7-C8 -4°; C5-N7-C8-N9 2°, 4.64
4: O1-C2-O3-H20 -1°; O1-C2-C4-C5 17°; C2-C4-C5-O6 -120°; C4-C5-N7-C8 -4°; C5-N7-C8-N9 -178°, 11.34

O=C(O)[C@]1(C(=O)Nc2nnno2)CC[C@@H](/C=N\O)S1:

1: O1-C2-O3-H20 -2°; O1-C2-C4-C5 -33°; C2-C4-C5-O6 -155°; C4-C5-N7-C8 175°; C5-N7-C8-N9 178°; hydrogen bond N7-H···O1 1.85 Å, 0.00
2: O1-C2-O3-H20 -2°; O1-C2-C4-C5 -35°; C2-C4-C5-O6 -143°; C4-C5-N7-C8 174°; C5-N7-C8-N9 172°; hydrogen bond N7-H···O1 1.89 Å, 0.27
3: O1-C2-O3-H20 -169°; O1-C2-C4-C5 29°; C2-C4-C5-O6 -122°; C4-C5-N7-C8 -2°; C5-N7-C8-N9 9°, 3.66
4: O1-C2-O3-H20 -2°; O1-C2-C4-C5 -32°; C2-C4-C5-O6 -155°; C4-C5-N7-C8 173°; C5-N7-C8-N9 -2°; hydrogen bond N7-H···O1 1.83 Å, 5.89